**Acidities, computed (gas phase, 298.15 K, ±0.02 eV)**

CS(=O)(=O)c1ccc2cccc(O)c2c1:

ion formed: atom, deprotonation enthalpy (eV)
- CS(=O)(=O)c1ccc2cccc([O-])c2c1: O, 14.365
- [CH2-]S(=O)(=O)c1ccc2cccc(O)c2c1: C, 15.576

CC(=O)OC1CCN(N)C(=O)C1:

- [CH2-]C(=O)OC1CCN(N)C(=O)C1: C, 15.750
- CC(=O)OC1CCN([NH-])C(=O)C1: N, 16.176

C#CCCC=C:

- [C-]#CCCC=C: C, 16.428

N#CC1CC(c2ccccc2)C(=O)O1:

- N#CC1C[C-](c2ccccc2)C(=O)O1: C, 14.629
- N#C[C-]1CC(c2ccccc2)C(=O)O1: C, 15.552

OCc1ccc(C2CC2)cn1:

- [O-]Cc1ccc(C2CC2)cn1: O, 16.113

CC#Cc1cc(=O)[nH]c(=O)[nH]1:

- CC#Cc1cc(=O)[nH]c(=O)[n-]1: N, 14.505
- CC#Cc1cc(=O)[n-]c(=O)[nH]1: N, 14.974